Bonds broken and formed (computed, isolated molecules, 298.15 K, bond dissociation enthalpies in kJ/mol, ±2 kJ/mol)

CC(=O)OCC=CC(=O)CN(C)C + hydrogen bromide, Br -> CC(=O)Br + CN(C)CC(=O)C=CCO; broken C-O in CC(=O)OCC=CC(=O)CN(C)C 418, Br-H in hydrogen bromide, Br 365; formed C-Br in CC(=O)Br 290, O-H in CN(C)CC(=O)C=CCO 442; ΔH 783 - 732 = 51 kJ/mol